**Bonds broken and formed (computed, gas phase, 298.15 K, bond dissociation enthalpies in kJ/mol, from a machine-learned potential, ±1.9 kJ/mol)**

N=C(O)CC(F)(F)F + N (ammonia) -> N=C(O)CN + FC(F)F (fluoroform): ΔH 47 kJ/mol
  broken: C-C in N=C(O)CC(F)(F)F 380, N-H in N (ammonia) 449
  formed: C-N in N=C(O)CN 336, C-H in FC(F)F (fluoroform) 446

N=C(O)CS + S (hydrogen sulfide) -> SCS + N=CO: ΔH 42 kJ/mol
  broken: C-C in N=C(O)CS 372, S-H in S (hydrogen sulfide) 380
  formed: C-S in SCS 282, C-H in N=CO 428

N=C(S)CCCO + [H][H] (hydrogen) -> CCC(=N)S + CO (methanol): ΔH -20 kJ/mol
  broken: C-C in N=C(S)CCCO 371, H-H in [H][H] (hydrogen) 435
  formed: C-H in CCC(=N)S 424, C-H in CO (methanol) 402

N=CCC(F)(F)F + CCl (chloromethane) -> CC(=N)CC(F)(F)F + Cl (hydrogen chloride): ΔH -58 kJ/mol
  broken: C-H in N=CCC(F)(F)F 399, C-Cl in CCl (chloromethane) 350
  formed: C-C in CC(=N)CC(F)(F)F 376, H-Cl in Cl (hydrogen chloride) 431